Calculated geometry (isolated molecules, Å, at the energy minimum):

28
C10H11FN2O3S
C -1.869 1.017 0.870
H 3.043 -0.029 0.624
F 2.887 -0.584 -1.497
H -2.145 -0.472 -2.643
O -2.840 1.470 0.061
C 0.662 -0.866 -0.759
N 1.869 0.864 2.063
H 1.317 1.416 1.417
C -0.155 -0.046 -3.335
H 1.351 1.226 3.932
O -2.598 -2.097 -0.511
H 0.120 0.699 3.013
H 2.935 -0.889 2.174
C -1.809 -1.240 -0.192
C -0.695 -0.843 -1.119
H -1.234 -0.768 1.820
S 1.179 -1.555 0.781
C 1.196 -0.067 -3.009
H -2.683 2.414 -0.066
C -1.092 -0.456 -2.400
H -0.467 0.270 -4.319
H 1.961 0.211 -3.718
C -1.994 -0.461 1.106
O -1.011 1.735 1.320
C 1.573 -0.495 -1.752
H -2.988 -0.697 1.479
N 1.100 0.549 3.224
C 2.385 -0.308 1.438
SMILES: NNCSc1c(F)cccc1C(=O)CC(=O)O

22
C8H8BrN5
C -0.372 -1.936 0.541
N 1.072 -1.537 2.443
H 1.720 0.656 1.246
H 1.627 2.314 -0.443
C -0.697 -3.133 1.220
N -0.194 2.611 -1.515
H 1.516 1.590 -2.053
C 0.563 -1.151 1.230
H -1.605 -2.096 -1.223
C 0.506 0.500 -0.522
C -0.881 -1.491 -0.697
C 0.953 1.798 -1.140
Br -1.926 -4.344 0.457
N -0.871 3.195 -0.407
C -0.447 -0.295 -1.208
C 0.999 0.075 0.686
N 0.708 -2.641 2.981
N -0.196 -3.478 2.367
H -0.840 0.072 -2.146
H 0.103 3.372 -2.109
H -1.521 2.509 -0.047
H -0.216 3.410 0.341
SMILES: NNCc1ccc2c(Br)nnnc2c1

25
C11H12N2
H 0.453 0.469 3.125
C -0.546 0.179 -1.611
C 0.960 1.373 -0.133
C 2.468 2.554 1.350
C 0.887 0.982 2.276
H 0.900 1.595 -2.280
C 0.392 0.703 0.979
H -2.514 -1.938 0.221
C -0.653 -0.231 0.759
C 0.463 1.085 -1.430
H 0.050 -2.935 -1.373
C 1.903 1.886 2.458
C -2.231 -1.482 -0.739
H -0.967 -3.555 -0.263
N -0.848 -3.387 -1.261
H 2.273 2.092 3.452
N -1.839 -2.477 -1.729
H 2.438 2.810 -0.769
C -1.123 -0.492 -0.502
H -2.640 -3.032 -1.993
H -0.911 -0.050 -2.603
C 2.007 2.302 0.083
H -3.111 -0.969 -1.133
H -1.080 -0.745 1.612
H 3.267 3.265 1.504
SMILES: NNCc1ccc2ccccc2c1

14
C3H6N4O
H -1.878 -0.368 -0.968
H -1.105 1.224 -0.907
N 2.320 -0.994 -1.130
N 1.701 -2.065 -0.936
C 0.231 -0.408 -0.775
C -1.094 0.219 -0.492
H 0.368 0.587 1.885
H -0.870 1.533 2.394
H 1.801 1.094 -1.166
N -1.404 0.318 0.926
O 0.322 -1.740 -0.698
H -1.428 -0.613 1.327
C 1.466 0.082 -1.040
N -0.430 1.133 1.579
SMILES: NNCc1cnno1